# Calculated electron affinities of radicals (gas phase, 298.15 K, ±0.5 kcal/mol)

| radical | anion | electron affinity (kcal/mol) |
| --- | --- | --- |
| [NH]Cc1coc(Br)n1 | [NH-]Cc1coc(Br)n1 | 25.2 |
| [CH2]S(=O)(=O)c1ccc([N+](=O)[O-])nc1 | [CH2-]S(=O)(=O)c1ccc([N+](=O)[O-])nc1 | 71.3 |
| [CH2]S(=O)(=O)C(Cc1ccc(C(F)(F)F)cc1)=NC | [CH2-]S(=O)(=O)C(Cc1ccc(C(F)(F)F)cc1)=NC | 64.6 |
| O=C1[CH]C(c2ccncc2)CC=C1 | O=C1C=CCC(c2ccncc2)[CH-]1 | 47.6 |
| [CH2]C(=O)OCNC(=O)CC(N)=O | [CH2-]C(=O)OCNC(=O)CC(N)=O | 56.1 |
| CC(=O)OC[N]C(=O)CC(N)=O | CC(=O)OC[N-]C(=O)CC(N)=O | 84.1 |
| CC(=O)OCNC(=O)[CH]C(N)=O | CC(=O)OCNC(=O)[CH-]C(N)=O | 63.4 |
| CC(=O)OCNC(=O)CC([NH])=O | CC(=O)OCNC(=O)CC([NH-])=O | 83.3 |
| [C]#CN1CCN(c2ccccc2)CC1 | [C-]#CN1CCN(c2ccccc2)CC1 | 49.4 |